**Conformers, computed (gas phase, atoms numbered as in the SMILES, hydrogens last, from a machine-learned potential, ±0.4 kJ/mol)**

**C#CC/C=C\[C@H]1C[C@H]1C**

conformer	shape	relative energy (kJ/mol)
1	C2-C3-C4-C5 -131°; C4-C5-C6-C7 154°	0.0
2	C2-C3-C4-C5 124°; C4-C5-C6-C7 -149°	1.0
3	C2-C3-C4-C5 -111°; C4-C5-C6-C7 49°	1.3
4	C2-C3-C4-C5 -124°; C4-C5-C6-C7 -150°	2.8
5	C2-C3-C4-C5 127°; C4-C5-C6-C7 56°	3.5

**C#CC/C=C\[C@H]1C[C@@H]1C**

conformer	shape	relative energy (kJ/mol)
1	C2-C3-C4-C5 119°; C4-C5-C6-C7 148°	0.0
2	C2-C3-C4-C5 112°; C4-C5-C6-C7 -124°	4.2
3	C2-C3-C4-C5 -114°; C4-C5-C6-C7 49°	5.1
4	C2-C3-C4-C5 -122°; C4-C5-C6-C7 -148°	6.7
5	C2-C3-C4-C5 122°; C4-C5-C6-C7 76°	7.5

**C=C(CCO)CO/C=C\CCO**

conformer	shape	relative energy (kJ/mol)
1	C1-C2-C3-C4 -84°; C2-C3-C4-O5 -70°; C3-C4-O5-H19 43°; C1-C2-C6-O7 117°; C2-C6-O7-C8 168°; hydrogen bond O12-H···O5 1.92 Å	0.0
2	C1-C2-C3-C4 -117°; C2-C3-C4-O5 -167°; C3-C4-O5-H19 72°; C1-C2-C6-O7 -140°; C2-C6-O7-C8 173°; hydrogen bond O5-H···O12 2.09 Å	9.1
3	C1-C2-C3-C4 -107°; C2-C3-C4-O5 63°; C3-C4-O5-H19 -47°; C1-C2-C6-O7 -133°; C2-C6-O7-C8 63°	12.0
4	C1-C2-C3-C4 -121°; C2-C3-C4-O5 -67°; C3-C4-O5-H19 -59°; C1-C2-C6-O7 -128°; C2-C6-O7-C8 -153°	16.9
5	C1-C2-C3-C4 88°; C2-C3-C4-O5 62°; C3-C4-O5-H19 -90°; C1-C2-C6-O7 -20°; C2-C6-O7-C8 -165°; hydrogen bond O5-H···O12 1.96 Å	17.1